# Electron affinities of radicals (computed, gas phase, 298.15 K, machine-learned potential, ±2 kJ/mol)

radical	anion	electron affinity (kJ/mol)
[NH]Cc1cocc1CN	[NH-]Cc1cocc1CN	125.1
[CH2]C(=O)c1ccn[nH]1	[CH2-]C(=O)c1ccn[nH]1	229.8
N#C[CH]C1C=C1CCO	N#C[CH-]C1C=C1CCO	162.8
N#CCC1C=C1CC[O]	N#CCC1C=C1CC[O-]	244.6